**Conformers of C[C@@H]1CN(/C=N/O)[C@@]1(N[C@@H]1COCS1)S(=O)(=O)Nc1nnon1, computed (isolated molecules, atoms numbered as in the SMILES, hydrogens last, machine-learned potential, ±0.1 kcal/mol)**

conformer: shape | ΔE (kcal/mol)
1: C3-N4-C5-N6 148°; C5-N6-O7-H31 -172°; N4-C8-N9-C10 10°; C8-N9-C10-C11 -152°; N4-C8-S15-O16 164°; hydrogen bond N18-H···N6 2.03 Å | 0.00
2: C3-N4-C5-N6 165°; C5-N6-O7-H31 178°; N4-C8-N9-C10 35°; C8-N9-C10-C11 -164°; N4-C8-S15-O16 -176° | 1.94
3: C3-N4-C5-N6 17°; C5-N6-O7-H31 179°; N4-C8-N9-C10 -177°; C8-N9-C10-C11 -104°; N4-C8-S15-O16 -61° | 3.83
4: C3-N4-C5-N6 -156°; C5-N6-O7-H31 -176°; N4-C8-N9-C10 -176°; C8-N9-C10-C11 -121°; N4-C8-S15-O16 115° | 3.84
5: C3-N4-C5-N6 -14°; C5-N6-O7-H31 178°; N4-C8-N9-C10 57°; C8-N9-C10-C11 -148°; N4-C8-S15-O16 -62° | 4.11